Enthalpies of homolysis (computed, isolated molecules, 298.15 K, some bonds left out, machine-learned potential, ±2 kJ/mol)

ONc1cc(S)co1

bond: radicals formed | enthalpy of homolysis (kJ/mol)
C-H: ONc1[c]c(S)co1 + [H] | 507
C-H: ONc1cc(S)[c]o1 + [H] | 500
C-S: ONc1c[c]co1 + [SH] | 392
C-N: [NH]O + Sc1c[c]oc1 | 386
S-H: ONc1cc([S])co1 + [H] | 324
O-H: [O]Nc1cc(S)co1 + [H] | 309
N-H: O[N]c1cc(S)co1 + [H] | 298

ONc1cc[nH]c1

C-H: ONc1[c]c[nH]c1 + [H] | 502
C-H: ONc1c[c][nH]c1 + [H] | 500
C-H: ONc1[c][nH]cc1 + [H] | 476
N-H: ONC1=C[N]C=C1 + [H] | 369
C-N: [NH]O + [c]1cc[nH]c1 | 366
N-H: O[N]c1cc[nH]c1 + [H] | 300
O-H: [O]Nc1cc[nH]c1 + [H] | 297
N-O: [OH] + [NH]c1cc[nH]c1 | 193

ONc1ccc(CC2CCCc3c2ncc2c3NCO2)[nH]1

C-H: ONc1[c]cc(CC2CCCc3c2ncc2c3NCO2)[nH]1 + [H] | 499
C-H: ONc1c[c]c(CC2CCCc3c2ncc2c3NCO2)[nH]1 + [H] | 496
C-C: ONc1cc[c][nH]1 + [CH2]C1CCCc2c1ncc1c2NCO1 | 488
C-H: ONc1ccc(CC2CCCc3c2n[c]c2c3NCO2)[nH]1 + [H] | 452
C-H: ONc1ccc(CC2C[CH]Cc3c2ncc2c3NCO2)[nH]1 + [H] | 409
C-H: ONc1ccc(CC2[CH]CCc3c2ncc2c3NCO2)[nH]1 + [H] | 405
C-N: [NH]O + [c]1ccc(CC2CCCc3c2ncc2c3NCO2)[nH]1 | 386
C-H: ONc1ccc(CC2CCCc3c2ncc2c3N[CH]O2)[nH]1 + [H] | 375
C-H: ONc1ccc([CH]C2CCCc3c2ncc2c3NCO2)[nH]1 + [H] | 375
C-H: ONc1ccc(CC2CC[CH]c3c2ncc2c3NCO2)[nH]1 + [H] | 368
C-H: ONc1ccc(C[C]2CCCc3c2ncc2c3NCO2)[nH]1 + [H] | 361
N-H: ONC1=CC=C(CC2CCCc3c2ncc2c3NCO2)[N]1 + [H] | 354
N-H: ONc1ccc(CC2CCCc3c2ncc2c3[N]CO2)[nH]1 + [H] | 337
O-H: [O]Nc1ccc(CC2CCCc3c2ncc2c3NCO2)[nH]1 + [H] | 300
N-H: O[N]c1ccc(CC2CCCc3c2ncc2c3NCO2)[nH]1 + [H] | 296
C-C: [CH2]c1ccc(NO)[nH]1 + [CH]1CCCc2c1ncc1c2NCO1 | 278
N-O: [OH] + [NH]c1ccc(CC2CCCc3c2ncc2c3NCO2)[nH]1 | 166

ONc1ccc(CCc2ncnc3nc[nH]c23)cc1F

C-F: ONc1[c]cc(CCc2ncnc3nc[nH]c23)cc1 + [F] | 526
C-H: ONc1ccc(CCc2ncnc3n[c][nH]c23)cc1F + [H] | 485
C-H: ONc1ccc(CCc2ncnc3nc[nH]c23)[c]c1F + [H] | 484
C-H: ONc1[c]cc(CCc2ncnc3nc[nH]c23)cc1F + [H] | 479
C-H: ONc1c[c]c(CCc2ncnc3nc[nH]c23)cc1F + [H] | 474
C-H: ONc1ccc(CCc2n[c]nc3nc[nH]c23)cc1F + [H] | 456
C-C: ONc1cc[c]cc1F + [CH2]Cc1ncnc2nc[nH]c12 | 450
N-H: ONc1ccc(CCc2ncnc3c2[N]C=N3)cc1F + [H] | 436
C-C: [CH2]Cc1ccc(NO)c(F)c1 + [c]1ncnc2nc[nH]c12 | 433
C-H: ONc1ccc(C[CH]c2ncnc3nc[nH]c23)cc1F + [H] | 388
C-H: ONc1ccc([CH]Cc2ncnc3nc[nH]c23)cc1F + [H] | 374
C-N: [NH]O + Fc1[c]ccc(CCc2ncnc3nc[nH]c23)c1 | 363
N-H: O[N]c1ccc(CCc2ncnc3nc[nH]c23)cc1F + [H] | 320
O-H: [O]Nc1ccc(CCc2ncnc3nc[nH]c23)cc1F + [H] | 304
C-C: [CH2]c1ccc(NO)c(F)c1 + [CH2]c1ncnc2nc[nH]c12 | 296
N-O: [OH] + [NH]c1ccc(CCc2ncnc3nc[nH]c23)cc1F | 207

ONc1ccc(O)c(CC2CCCCSC2)c1

C-H: ONc1c[c]c(O)c(CC2CCCCSC2)c1 + [H] | 467
C-H: ONc1[c]cc(O)c(CC2CCCCSC2)c1 + [H] | 464
C-H: ONc1[c]c(CC2CCCCSC2)c(O)cc1 + [H] | 462
C-O: ONc1cc[c]c(CC2CCCCSC2)c1 + [OH] | 459
C-C: ONc1c[c]c(O)cc1 + [CH2]C1CCCCSC1 | 432
C-H: ONc1ccc(O)c(CC2CC[CH]CSC2)c1 + [H] | 399
C-H: ONc1ccc(O)c(CC2C[CH]CCSC2)c1 + [H] | 396
C-H: ONc1ccc(O)c(CC2[CH]CCCSC2)c1 + [H] | 393
C-H: ONc1ccc(O)c(C[C]2CCCCSC2)c1 + [H] | 390
C-H: ONc1ccc(O)c(CC2CCC[CH]SC2)c1 + [H] | 379
C-H: ONc1ccc(O)c(CC2[CH]SCCCC2)c1 + [H] | 379
C-H: ONc1ccc(O)c([CH]C2CCCCSC2)c1 + [H] | 364
C-N: [NH]O + Oc1cc[c]cc1CC1CCCCSC1 | 343
O-H: [O]c1ccc(NO)cc1CC1CCCCSC1 + [H] | 328
C-C: [CH2]c1cc(NO)ccc1O + [CH]1CCCCSC1 | 304
N-H: O[N]c1ccc(O)c(CC2CCCCSC2)c1 + [H] | 303
O-H: [O]Nc1ccc(O)c(CC2CCCCSC2)c1 + [H] | 284
N-O: [OH] + [NH]c1ccc(O)c(CC2CCCCSC2)c1 | 192

ONc1ccc2c(c1)C1CCCCCC1C2

C-H: ONc1[c]cc2c(c1)C1CCCCCC1C2 + [H] | 474
C-H: ONc1[c]c2c(cc1)CC1CCCCCC21 + [H] | 473
C-H: ONc1c[c]c2c(c1)C1CCCCCC1C2 + [H] | 470
C-H: ONc1ccc2c(c1)C1CC[CH]CCC1C2 + [H] | 407
C-H: ONc1ccc2c(c1)C1CCCC[CH]C1C2 + [H] | 402
C-H: ONc1ccc2c(c1)C1[CH]CCCCC1C2 + [H] | 401
C-H: ONc1ccc2c(c1)C1CCC[CH]CC1C2 + [H] | 401
C-H: ONc1ccc2c(c1)C1C[CH]CCCC1C2 + [H] | 400
C-H: ONc1ccc2c(c1)C1CCCCC[C]1C2 + [H] | 389
C-H: ONc1ccc2c(c1)C1CCCCCC1[CH]2 + [H] | 364
C-N: [NH]O + [c]1ccc2c(c1)C1CCCCCC1C2 | 351
C-H: ONc1ccc2c(c1)[C]1CCCCCC1C2 + [H] | 347
N-H: O[N]c1ccc2c(c1)C1CCCCCC1C2 + [H] | 306
O-H: [O]Nc1ccc2c(c1)C1CCCCCC1C2 + [H] | 294
N-O: [OH] + [NH]c1ccc2c(c1)C1CCCCCC1C2 | 203

ONc1cccc(Cl)n1

C-H: ONc1cc[c]c(Cl)n1 + [H] | 485
C-H: ONc1[c]ccc(Cl)n1 + [H] | 483
C-H: ONc1c[c]cc(Cl)n1 + [H] | 471
C-Cl: ONc1ccc[c]n1 + [Cl] | 391
C-N: [NH]O + Clc1ccc[c]n1 | 359
N-H: O[N]c1cccc(Cl)n1 + [H] | 318
O-H: [O]Nc1cccc(Cl)n1 + [H] | 304
N-O: [OH] + [NH]c1cccc(Cl)n1 | 224

ONc1cccc(O)c1

C-H: ONc1[c]c(O)ccc1 + [H] | 480
C-H: ONc1[c]ccc(O)c1 + [H] | 479
C-H: ONc1cc[c]c(O)c1 + [H] | 478
C-H: ONc1c[c]cc(O)c1 + [H] | 472
C-O: ONc1c[c]ccc1 + [OH] | 467
O-H: [O]c1cccc(NO)c1 + [H] | 366
C-N: [NH]O + Oc1c[c]ccc1 | 354
N-H: O[N]c1cccc(O)c1 + [H] | 309
O-H: [O]Nc1cccc(O)c1 + [H] | 297
N-O: [OH] + [NH]c1cccc(O)c1 | 209